Bond strengths of Clc1ccc(C=COCC2CO2)cc1 (computed, isolated molecules, 298.15 K, from a machine-learned potential, ±0.03 eV):

{"bond": "C-O", "radicals_formed": "[O]C=Cc1ccc(Cl)cc1 + [CH2]C1CO1", "bond_dissociation_enthalpy_ev": 2.336}
{"bond": "C-C", "radicals_formed": "[CH2]OC=Cc1ccc(Cl)cc1 + [CH]1CO1", "bond_dissociation_enthalpy_ev": 4.057}
{"bond": "C-H", "radicals_formed": "Clc1ccc(C=CO[CH]C2CO2)cc1 + [H]", "bond_dissociation_enthalpy_ev": 4.168}
{"bond": "C-Cl", "radicals_formed": "[Cl] + [c]1ccc(C=COCC2CO2)cc1", "bond_dissociation_enthalpy_ev": 4.229}
{"bond": "C-O", "radicals_formed": "[CH]=Cc1ccc(Cl)cc1 + [O]CC1CO1", "bond_dissociation_enthalpy_ev": 4.367}
{"bond": "C-H", "radicals_formed": "Clc1ccc(C=COCC2[CH]O2)cc1 + [H]", "bond_dissociation_enthalpy_ev": 4.498}
{"bond": "C-H", "radicals_formed": "Clc1ccc(C=COC[C]2CO2)cc1 + [H]", "bond_dissociation_enthalpy_ev": 4.537}
{"bond": "C-H", "radicals_formed": "Clc1ccc([C]=COCC2CO2)cc1 + [H]", "bond_dissociation_enthalpy_ev": 4.554}
{"bond": "C-H", "radicals_formed": "Clc1ccc(C=[C]OCC2CO2)cc1 + [H]", "bond_dissociation_enthalpy_ev": 4.734}
{"bond": "C-H", "radicals_formed": "Clc1c[c]c(C=COCC2CO2)cc1 + [H]", "bond_dissociation_enthalpy_ev": 4.873}
{"bond": "C-H", "radicals_formed": "Clc1[c]cc(C=COCC2CO2)cc1 + [H]", "bond_dissociation_enthalpy_ev": 4.944}
{"bond": "C-C", "radicals_formed": "Clc1cc[c]cc1 + [CH]=COCC1CO1", "bond_dissociation_enthalpy_ev": 5.117}